Computed conformers (gas phase, atoms numbered as in the SMILES, hydrogens last, from a machine-learned potential, ±0.4 kJ/mol)

Nc1cc(O)cc(Cl)n1:

{"conformer": "1", "shape": "H10-N1-C2-C3 -164°; C3-C4-O5-H13 -180°", "energy_above_the_lowest_kj_per_mol": 0.0}
{"conformer": "2", "shape": "H10-N1-C2-C3 28°; C3-C4-O5-H13 1°", "energy_above_the_lowest_kj_per_mol": 1.6}

NCc1cc2cc3cnc(/C=C/N4CCCCC4)cc3cc2cn1:

{"conformer": "1", "shape": "H25-N1-C2-C3 -61°; N1-C2-C3-C4 121°; N9-C10-C11-C12 0°; C11-C12-N13-C14 -9°", "energy_above_the_lowest_kj_per_mol": 0.0}
{"conformer": "2", "shape": "H25-N1-C2-C3 -61°; N1-C2-C3-C4 124°; N9-C10-C11-C12 159°; C11-C12-N13-C14 9°", "energy_above_the_lowest_kj_per_mol": 12.4}
{"conformer": "3", "shape": "H25-N1-C2-C3 55°; N1-C2-C3-C4 123°; N9-C10-C11-C12 158°; C11-C12-N13-C14 145°", "energy_above_the_lowest_kj_per_mol": 13.3}
{"conformer": "4", "shape": "H25-N1-C2-C3 -171°; N1-C2-C3-C4 -122°; N9-C10-C11-C12 163°; C11-C12-N13-C14 -11°", "energy_above_the_lowest_kj_per_mol": 15.8}
{"conformer": "5", "shape": "H25-N1-C2-C3 -170°; N1-C2-C3-C4 -123°; N9-C10-C11-C12 161°; C11-C12-N13-C14 9°", "energy_above_the_lowest_kj_per_mol": 16.3}

NCc1cc2cc3cnc(/C=C\N4CCCCC4)cc3cc2cn1:

{"conformer": "1", "shape": "H25-N1-C2-C3 -59°; N1-C2-C3-C4 121°; N9-C10-C11-C12 164°; C11-C12-N13-C14 172°", "energy_above_the_lowest_kj_per_mol": 0.0}
{"conformer": "2", "shape": "H25-N1-C2-C3 73°; N1-C2-C3-C4 10°; N9-C10-C11-C12 167°; C11-C12-N13-C14 170°", "energy_above_the_lowest_kj_per_mol": 2.1}
{"conformer": "3", "shape": "H25-N1-C2-C3 170°; N1-C2-C3-C4 -10°; N9-C10-C11-C12 166°; C11-C12-N13-C14 171°", "energy_above_the_lowest_kj_per_mol": 2.1}
{"conformer": "4", "shape": "H25-N1-C2-C3 73°; N1-C2-C3-C4 11°; N9-C10-C11-C12 -16°; C11-C12-N13-C14 172°", "energy_above_the_lowest_kj_per_mol": 7.4}
{"conformer": "5", "shape": "H25-N1-C2-C3 -170°; N1-C2-C3-C4 -123°; N9-C10-C11-C12 18°; C11-C12-N13-C14 41°", "energy_above_the_lowest_kj_per_mol": 8.9}